**Conformers, computed (isolated molecules, atoms numbered as in the SMILES, hydrogens last, ±0.4 kJ/mol)**

**Clc1ccc(Oc2ccccc2)[nH]1**

conformer: shape, relative energy (kJ/mol)
1: C4-C5-O6-C7 -100°; C5-O6-C7-C8 5°, 0.0
2: C4-C5-O6-C7 0°; C5-O6-C7-C8 91°, 4.9

**FC(F)(F)Oc1ccc(-c2ccc(Cl)cc2)[nH]1**

1: F1-C2-O5-C6 -58°; C2-O5-C6-C7 -81°; C8-C9-C10-C11 26°, 0.0
2: F1-C2-O5-C6 -60°; C2-O5-C6-C7 -5°; C8-C9-C10-C11 155°, 4.0

**FC(F)(F)Oc1ccc(C2CC2)[nH]1**

1: F1-C2-O5-C6 178°; C2-O5-C6-C7 87°; C8-C9-C10-C11 -102°, 0.0
2: F1-C2-O5-C6 57°; C2-O5-C6-C7 81°; C8-C9-C10-C11 38°, 0.2
3: F1-C2-O5-C6 63°; C2-O5-C6-C7 -84°; C8-C9-C10-C11 142°, 4.0
4: F1-C2-O5-C6 60°; C2-O5-C6-C7 7°; C8-C9-C10-C11 32°, 4.6
5: F1-C2-O5-C6 60°; C2-O5-C6-C7 1°; C8-C9-C10-C11 35°, 10.3